Relaxed molecules: computed positions (Å); atoms in the order of the SMILES, hydrogens last

23
C7H14N2
C -3.10 0.02 0.44
C -1.70 0.61 0.27
C -0.62 -0.44 0.48
C 0.81 0.12 0.44
C 1.13 0.84 -0.86
N 0.96 -0.06 -2.01
C 1.80 -1.02 0.69
C 3.17 -0.54 0.86
N 4.23 -0.11 0.99
H -3.27 -0.78 -0.27
H -3.22 -0.38 1.45
H -3.87 0.78 0.29
H -1.62 1.04 -0.73
H -1.55 1.43 0.97
H -0.78 -0.92 1.45
H -0.71 -1.23 -0.27
H 0.91 0.85 1.25
H 2.18 1.15 -0.84
H 0.53 1.75 -0.93
H -0.02 -0.13 -2.26
H 1.44 0.31 -2.81
H 1.78 -1.70 -0.17
H 1.52 -1.59 1.58

Bonds of each atom but hydrogen, with their lengths:
C1: C2 1.53, H10 1.08, H11 1.09, H12 1.09
C2: C1 1.53, C3 1.52, H13 1.09, H14 1.09
C3: C2 1.52, C4 1.54, H15 1.09, H16 1.09
C4: C3 1.54, C5 1.52, C7 1.53, H17 1.09
C5: C4 1.52, N6 1.47, H18 1.09, H19 1.09
N6: C5 1.47, H20 1.01, H21 1.00
C7: C4 1.53, C8 1.46, H22 1.10, H23 1.09
C8: C7 1.46, N9 1.15
N9: C8 1.15

Triple bond: C8#N9

C4 [C@H]: H17, C5, C7 anticlockwise seen from C3

SMILES: CCC[C@H](CN)CC#N

---

22
C5H13BO3
O -1.52 0.90 -2.71
C -0.91 2.00 -2.05
C 0.25 1.58 -1.16
C -0.17 0.63 -0.04
C 1.00 0.19 0.83
C 0.59 -0.80 1.91
B 0.13 -2.20 1.38
O -0.71 -3.04 2.07
O 0.60 -2.65 0.18
H -0.85 0.47 -3.25
H -0.57 2.74 -2.77
H -1.70 2.45 -1.45
H 1.02 1.10 -1.77
H 0.70 2.48 -0.73
H -0.65 -0.24 -0.48
H -0.92 1.12 0.59
H 1.76 -0.27 0.19
H 1.47 1.07 1.28
H 1.43 -0.98 2.59
H -0.19 -0.35 2.54
H -1.02 -2.67 2.89
H 0.27 -3.53 -0.03

Bonds of each atom but hydrogen, with their lengths:
O1: C2 1.42, H10 0.96
C2: O1 1.42, C3 1.52, H11 1.09, H12 1.09
C3: C2 1.52, C4 1.53, H13 1.09, H14 1.09
C4: C3 1.53, C5 1.52, H15 1.09, H16 1.10
C5: C4 1.52, C6 1.52, H17 1.09, H18 1.09
C6: C5 1.52, B7 1.57, H19 1.10, H20 1.10
B7: C6 1.57, O8 1.37, O9 1.37
O8: B7 1.37, H21 0.95
O9: B7 1.37, H22 0.96

SMILES: OCCCCCB(O)O